## Computed enthalpies of isomers (gas phase, 298.15 K)

### C20H23NOS (±1.4 kJ/mol)

isomer,enthalpy above the lowest of these (kJ/mol)
CS[C@H]1[C@H]2CC[C@H]2CC[C@@H]1C(=O)Nc1cccc2ccccc12,0.0
CS[C@H]1[C@H]2CC[C@H]2CC[C@H]1C(=O)Nc1cccc2ccccc12,11.7
CS[C@H]1[C@H]2CC[C@@H]2CC[C@H]1C(=O)Nc1cccc2ccccc12,26.6
CS[C@H]1[C@H]2CC[C@@H]2CC[C@@H]1C(=O)Nc1cccc2ccccc12,34.1

### C17H24N2O2S (±1.3 kJ/mol)

isomer,enthalpy above the lowest of these (kJ/mol)
C(=N\c1csc2c1OCCCCC2)/[C@H]1C[C@H]2CNCO[C@H]2C1,0.0
C(=N/c1csc2c1OCCCCC2)/[C@H]1C[C@H]2CNCO[C@@H]2C1,4.9
C(=N/c1csc2c1OCCCCC2)/[C@H]1C[C@@H]2CNCO[C@H]2C1,11.8
C(=N\c1csc2c1OCCCCC2)/[C@H]1C[C@H]2CNCO[C@@H]2C1,12.5

### C5H8O3S (±1.7 kJ/mol)

isomer,enthalpy above the lowest of these (kJ/mol)
O=S1(=O)CCC=C1CO,0.0
CS(=O)(=O)C(=O)C1CC1,40.1
COC1=CCCS1(=O)=O,48.5
CS(=O)(=O)[C@H]1C=C(O)C1,65.1
C[S@](=O)[C@H]1C=CCOO1,311.4

### C15H13N3 (±3 kJ/mol)

isomer,enthalpy above the lowest of these (kJ/mol)
Nc1ccc(-c2ccc(-c3ccncc3)[nH]2)cc1,0.0
c1ccc2cc(CCc3cnccn3)ncc2c1,15.6
Nc1ccc(-c2cc(-c3ccccc3)n[nH]2)cc1,16.2
N#Cc1ccc(C/N=C/c2ccc(N)cc2)cc1,57.2
CN(c1ccccc1)c1cncc2cnccc12,60.5
N#Cc1ccc(/C=N/Cc2ccc(N)cc2)cc1,66.2
N#Cc1ccc(-c2nccc(C3CCC3)n2)cc1,85.9
C[C@H](c1ccccc1)c1nnc2ccccc2n1,91.5
C/N=C(\Cc1ccncc1)c1ccc(C#N)cc1,95.9
N#Cc1cc(C2CC2)nc(Cc2ccccc2)n1,109.7
c1ccc2cc(CCc3cnnnc3)ccc2c1,167.8
C=Cc1cc2cnnnc2c2cc(C)cc(C)c12,188.2

### C14H15NO2 (±3 kJ/mol)

isomer,enthalpy above the lowest of these (kJ/mol)
CC(C)[C@H]1COC(=O)[C@@H]1c1ccc(C#N)cc1,0.0
C=CC[C@H]1C[C@@H]1/C=C/c1ccc([N+](=O)[O-])cc1,449.6

### C13H22FN5S (±1.3 kJ/mol)

isomer,enthalpy above the lowest of these (kJ/mol)
C[C@H]1SCN[C@H]2[C@H](Cc3cnn[nH]3)CC[C@H](F)[C@]12CN,0.0
C[C@H]1SCN[C@H]2[C@H](Cc3cnn[nH]3)CC[C@H](F)[C@@]12CN,20.4
C[C@H]1SCN[C@H]2[C@@H](Cc3cnn[nH]3)CC[C@H](F)[C@@]12CN,23.7
C[C@H]1SCN[C@H]2[C@H](Cc3cnn[nH]3)CC[C@@H](F)[C@@]12CN,42.9